Enthalpies of homolysis, calculated (isolated molecules, 298.15 K, some bonds left out, machine-learned potential, ±0.5 kcal/mol)

CC(CCN(C)C)S(C)(=O)=O

bond  radicals formed                                 enthalpy of homolysis (kcal/mol)
C-S   CC(CCN(C)C)[S](=O)=O + methyl radical, [CH3]    69.8
C-S   C[CH]CCN(C)C + C[S](=O)=O                       72.6
C-N   C[N]CCC(C)S(C)(=O)=O + methyl radical, [CH3]    79.0
C-N   [CH2]CC(C)S(C)(=O)=O + C[N]C                    80.8
C-C   [CH2]C(C)S(C)(=O)=O + [CH2]N(C)C                81.3
C-C   methyl radical, [CH3] + CN(C)CC[CH]S(C)(=O)=O   89.9
C-C   C[CH]S(C)(=O)=O + [CH2]CN(C)C                   90.6
C-H   CC(C[CH]N(C)C)S(C)(=O)=O + hydrogen atom, [H]   91.8
C-H   [CH2]N(C)CCC(C)S(C)(=O)=O + hydrogen atom, [H]  92.8
C-H   C[C](CCN(C)C)S(C)(=O)=O + hydrogen atom, [H]    95.2
C-H   CC([CH]CN(C)C)S(C)(=O)=O + hydrogen atom, [H]   97.7
C-H   [CH2]C(CCN(C)C)S(C)(=O)=O + hydrogen atom, [H]  100.6
C-H   [CH2]S(=O)(=O)C(C)CCN(C)C + hydrogen atom, [H]  104.2

CS(=O)(=O)C1CC(C(F)(F)F)CCC1=O

bond  radicals formed                                          enthalpy of homolysis (kcal/mol)
C-S   C[S](=O)=O + O=C1[CH]CC(C(F)(F)F)CC1                     62.5
C-S   methyl radical, [CH3] + O=C1CCC(C(F)(F)F)CC1[S](=O)=O    74.0
C-H   CS(=O)(=O)C1CC(C(F)(F)F)C[CH]C1=O + hydrogen atom, [H]   90.9
C-H   CS(=O)(=O)[C]1CC(C(F)(F)F)CCC1=O + hydrogen atom, [H]    95.1
C-H   CS(=O)(=O)C1[CH]C(C(F)(F)F)CCC1=O + hydrogen atom, [H]   98.3
C-H   CS(=O)(=O)C1CC(C(F)(F)F)[CH]CC1=O + hydrogen atom, [H]   99.8
C-C   CS(=O)(=O)C1C[CH]CCC1=O + F[C](F)F                       99.9
C-H   CS(=O)(=O)C1C[C](C(F)(F)F)CCC1=O + hydrogen atom, [H]    100.6
C-H   [CH2]S(=O)(=O)C1CC(C(F)(F)F)CCC1=O + hydrogen atom, [H]  104.7
C-F   CS(=O)(=O)C1CC([C](F)F)CCC1=O + fluorine atom, [F]       127.7

C#CCC(C)(C)C=C

bond  radicals formed                          enthalpy of homolysis (kcal/mol)
C-C   C#C[CH2] + C=C[C](C)C                    62.3
C-C   C#CC[C](C)C=C + methyl radical, [CH3]    74.5
C-H   C#C[CH]C(C)(C)C=C + hydrogen atom, [H]   89.9
C-C   C#CC[C](C)C + vinyl radical, [CH]=C      98.4
C-H   C#CCC([CH2])(C)C=C + hydrogen atom, [H]  102.5
C-H   C#CCC(C)(C)[C]=C + hydrogen atom, [H]    107.8
C-H   [CH]=CC(C)(C)CC#C + hydrogen atom, [H]   110.4
C-C   [C]#C + [CH2]C(C)(C)C=C                  126.2
C-H   [C]#CCC(C)(C)C=C + hydrogen atom, [H]    133.2

CP(C)CC(=S)OCB(O)O

bond  radicals formed                              enthalpy of homolysis (kcal/mol)
C-O   CP(C)CC([O])=S + [CH2]B(O)O                  59.4
C-P   C[P]C + [CH2]C(=S)OCB(O)O                    65.1
C-P   methyl radical, [CH3] + C[P]CC(=S)OCB(O)O    74.9
C-C   [CH2]P(C)C + OB(O)CO[C]=S                    86.4
C-H   CP(C)[CH]C(=S)OCB(O)O + hydrogen atom, [H]   87.0
C-H   CP(C)CC(=S)O[CH]B(O)O + hydrogen atom, [H]   91.8
C-O   CP(C)C[C]=S + [O]CB(O)O                      91.9
C-H   [CH2]P(C)CC(=S)OCB(O)O + hydrogen atom, [H]  97.2
C-B   [CH2]OC(=S)CP(C)C + O[B]O                    102.2
O-H   CP(C)CC(=S)OCB([O])O + hydrogen atom, [H]    117.4

CCCC(C)CCN

bond  radicals formed                        enthalpy of homolysis (kcal/mol)
C-C   [CH2]C(C)CCC + [CH2]N                  81.3
C-N   [CH2]CC(C)CCC + amino radical, [NH2]   84.7
C-C   [CH2]CC + C[CH]CCN                     86.3
C-C   C[CH]CCC + [CH2]CN                     86.8
C-C   CCC[CH]CCN + methyl radical, [CH3]     87.3
C-C   ethyl radical, [CH2]C + [CH2]C(C)CCN   88.0
C-C   methyl radical, [CH3] + [CH2]CC(C)CCN  89.1
C-H   CCCC(C)C[CH]N + hydrogen atom, [H]     91.6
C-H   CCC[C](C)CCN + hydrogen atom, [H]      96.6
C-H   C[CH]CC(C)CCN + hydrogen atom, [H]     98.1
C-H   CC[CH]C(C)CCN + hydrogen atom, [H]     98.4
C-H   CCCC(C)[CH]CN + hydrogen atom, [H]     98.7
N-H   CCCC(C)CC[NH] + hydrogen atom, [H]     99.3
C-H   [CH2]C(CCC)CCN + hydrogen atom, [H]    101.2
C-H   [CH2]CCC(C)CCN + hydrogen atom, [H]    101.3

c1cc2nnc3c(c2o1)CC(SCCCC1CCCCCC1)CC3

bond  radicals formed                                              enthalpy of homolysis (kcal/mol)
C-S   [CH]1CCc2nnc3ccoc3c2C1 + [S]CCCC1CCCCCC1                     73.4
C-S   [S]C1CCc2nnc3ccoc3c2C1 + [CH2]CCC1CCCCCC1                    75.2
C-C   [CH2]SC1CCc2nnc3ccoc3c2C1 + [CH2]CC1CCCCCC1                  82.1
C-C   [CH2]CCSC1CCc2nnc3ccoc3c2C1 + [CH]1CCCCCC1                   85.9
C-H   [CH]1CC(SCCCC2CCCCCC2)Cc2c1nnc1ccoc21 + hydrogen atom, [H]   86.9
C-H   [CH]1c2c(nnc3ccoc23)CCC1SCCCC1CCCCCC1 + hydrogen atom, [H]   87.7
C-C   [CH2]CSC1CCc2nnc3ccoc3c2C1 + [CH2]C1CCCCCC1                  88.5
C-H   c1cc2nnc3c(c2o1)C[C](SCCCC1CCCCCC1)CC3 + hydrogen atom, [H]  91.4
C-H   [CH](CCC1CCCCCC1)SC1CCc2nnc3ccoc3c2C1 + hydrogen atom, [H]   92.4
C-H   c1cc2nnc3c(c2o1)CC(SCCC[C]1CCCCCC1)CC3 + hydrogen atom, [H]  94.1
C-H   [CH](CSC1CCc2nnc3ccoc3c2C1)CC1CCCCCC1 + hydrogen atom, [H]   94.7
C-H   [CH]1CCCCC(CCCSC2CCc3nnc4ccoc4c3C2)C1 + hydrogen atom, [H]   95.3
C-H   [CH]1CCCC(CCCSC2CCc3nnc4ccoc4c3C2)CC1 + hydrogen atom, [H]   95.6
C-H   [CH]1CCCCCC1CCCSC1CCc2nnc3ccoc3c2C1 + hydrogen atom, [H]     95.7
C-H   [CH]1Cc2nnc3ccoc3c2CC1SCCCC1CCCCCC1 + hydrogen atom, [H]     98.2
C-H   [CH](CCSC1CCc2nnc3ccoc3c2C1)C1CCCCCC1 + hydrogen atom, [H]   98.5
C-H   [c]1cc2nnc3c(c2o1)CC(SCCCC1CCCCCC1)CC3 + hydrogen atom, [H]  119.7
C-H   [c]1coc2c3c(nnc12)CCC(SCCCC1CCCCCC1)C3 + hydrogen atom, [H]  121.1

C=CN1CC(C(C)C)CC1=O

bond  radicals formed                                 enthalpy of homolysis (kcal/mol)
C-C   C=CN1C[CH]CC1=O + isopropyl radical, C[CH]C     86.4
C-C   C=CN1CC([CH]C)CC1=O + methyl radical, [CH3]     88.9
C-H   C=CN1[CH]C(C(C)C)CC1=O + hydrogen atom, [H]     93.9
C-H   C=CN1CC(C(C)C)[CH]C1=O + hydrogen atom, [H]     94.8
C-H   C=CN1C[C](C(C)C)CC1=O + hydrogen atom, [H]      97.0
C-H   C=CN1CC([C](C)C)CC1=O + hydrogen atom, [H]      97.6
C-H   [CH2]C(C)C1CC(=O)N(C=C)C1 + hydrogen atom, [H]  102.1
C-N   vinyl radical, [CH]=C + CC(C)C1C[N]C(=O)C1      110.7
C-H   C=[C]N1CC(C(C)C)CC1=O + hydrogen atom, [H]      111.9
C-H   [CH]=CN1CC(C(C)C)CC1=O + hydrogen atom, [H]     112.8

COc1ccc2nc(-c3ccccc3)[nH]c2c1

bond  radicals formed                                         enthalpy of homolysis (kcal/mol)
C-O   methyl radical, [CH3] + [O]c1ccc2nc(-c3ccccc3)[nH]c2c1  60.3
N-H   COc1ccc2c(c1)[N]C(c1ccccc1)=N2 + hydrogen atom, [H]     90.1
C-H   [CH2]Oc1ccc2nc(-c3ccccc3)[nH]c2c1 + hydrogen atom, [H]  97.3
C-O   methoxy radical, C[O] + [c]1ccc2nc(-c3ccccc3)[nH]c2c1   101.4
C-H   COc1ccc2nc(-c3[c]cccc3)[nH]c2c1 + hydrogen atom, [H]    111.3
C-H   COc1ccc2nc(-c3c[c]ccc3)[nH]c2c1 + hydrogen atom, [H]    112.7
C-H   COc1ccc2nc(-c3cc[c]cc3)[nH]c2c1 + hydrogen atom, [H]    113.0
C-H   COc1[c]cc2nc(-c3ccccc3)[nH]c2c1 + hydrogen atom, [H]    113.1
C-H   COc1[c]c2[nH]c(-c3ccccc3)nc2cc1 + hydrogen atom, [H]    113.6
C-H   COc1c[c]c2nc(-c3ccccc3)[nH]c2c1 + hydrogen atom, [H]    114.5
C-C   COc1ccc2n[c][nH]c2c1 + phenyl radical, [c]1ccccc1       124.4